Conformers, calculated (gas phase, atoms numbered as in the SMILES, hydrogens last, ±0.4 kJ/mol)

CP(C)(=O)CCCl:

conformer: shape | energy above the lowest (kJ/mol)
1: C1-P2-C5-C6 167°; P2-C5-C6-Cl7 77° | 0.0
2: C1-P2-C5-C6 77°; P2-C5-C6-Cl7 178° | 0.1
3: C1-P2-C5-C6 28°; P2-C5-C6-Cl7 66° | 4.4
4: C1-P2-C5-C6 -55°; P2-C5-C6-Cl7 180° | 5.7
5: C1-P2-C5-C6 75°; P2-C5-C6-Cl7 81° | 16.6

CP(C)(=O)CCO:

1: C1-P2-C5-C6 -165°; P2-C5-C6-O7 67°; C5-C6-O7-H18 -55°; hydrogen bond O7-H···O4 1.95 Å | 0.0
2: C1-P2-C5-C6 -168°; P2-C5-C6-O7 -70°; C5-C6-O7-H18 168° | 12.5
3: C1-P2-C5-C6 78°; P2-C5-C6-O7 -59°; C5-C6-O7-H18 -172° | 16.3
4: C1-P2-C5-C6 -78°; P2-C5-C6-O7 -180°; C5-C6-O7-H18 172° | 16.9
5: C1-P2-C5-C6 -72°; P2-C5-C6-O7 -180°; C5-C6-O7-H18 72° | 17.9

CP(C)(=O)CN:

1: C1-P2-C5-N6 -179°; P2-C5-N6-H15 56° | 0.0
2: C1-P2-C5-N6 59°; P2-C5-N6-H15 80° | 3.2
3: C1-P2-C5-N6 55°; P2-C5-N6-H15 -60° | 8.5
4: C1-P2-C5-N6 161°; P2-C5-N6-H15 159° | 15.9

CP(C)(=O)Cc1ccc(Cl)cc1:

1: C1-P2-C5-C6 -170°; P2-C5-C6-C7 -60° | 0.0
2: C1-P2-C5-C6 56°; P2-C5-C6-C7 90° | 1.4

CP(C)(=O)Cc1ccccc1:

1: C1-P2-C5-C6 -55°; P2-C5-C6-C7 89° | 0.0
2: C1-P2-C5-C6 169°; P2-C5-C6-C7 65° | 0.0

CP(C)(=O)Cc1ccco1:

1: C1-P2-C5-C6 -51°; P2-C5-C6-C7 102° | 0.0
2: C1-P2-C5-C6 59°; P2-C5-C6-C7 65° | 2.8
3: C1-P2-C5-C6 -172°; P2-C5-C6-C7 93° | 9.2